## Enthalpies of isomers of C13H10N4O (computed, isolated molecules, 298.15 K, ±0.3 kcal/mol)

{"isomer": "Nc1ccncc1/C=C/c1cc2cnoc2cn1", "enthalpy_above_the_lowest_of_these_kcal_per_mol": 0.0}
{"isomer": "Nc1ccncc1/C=C\\c1cc2cnoc2cn1", "enthalpy_above_the_lowest_of_these_kcal_per_mol": 2.2}